## Geometry, calculated (isolated molecules, Å, at the energy minimum)

### O/N=C/OCc1cnco1, C5H6N2O3

Rotational constants (GHz): 2.751, 0.824, 0.691

16
O/N=C/OCc1cnco1 C5H6N2O3
C 0.8920 1.4114 -1.2480
C -0.1773 1.1308 0.8295
H -0.8134 1.7761 1.4283
O 2.7303 0.4402 -1.9251
H 0.7858 -1.7832 0.7931
N -1.2838 -2.4012 0.6588
O -0.1284 1.7689 -0.4569
H 0.8832 1.9038 -2.2120
H -3.3659 -1.9799 0.5360
H 0.8224 1.0887 1.2553
O -2.1165 -0.3362 0.6711
N 1.7836 0.5802 -0.8864
C -0.7508 -0.2301 0.7603
C -2.3410 -1.6645 0.6124
C -0.2447 -1.4834 0.7513
H 3.3244 -0.2215 -1.5676

### O/N=C\OCc1cnco1, C5H6N2O3

Rotational constants (GHz): 3.362, 0.689, 0.652

16
O/N=C\OCc1cnco1 C5H6N2O3
C 0.8375 1.1330 -1.2598
N 1.8827 1.2220 -1.9778
C -1.0994 -1.5821 1.3284
C -0.8294 -0.3820 0.7691
H -1.7044 -2.3808 0.9395
H 0.7493 1.8186 -0.4280
H -2.0305 -0.2580 -0.9504
H 0.7859 -0.2113 3.4747
O -0.0110 0.3017 1.6330
H -1.5076 1.3114 -0.3202
H 2.7035 0.4537 -3.4496
N -0.4546 -1.6757 2.5559
C -1.2014 0.2793 -0.5011
O -0.1548 0.2494 -1.4742
C 0.1616 -0.5499 2.6678
O 1.8723 0.2705 -3.0074